A distorted molecule, calculated positions (Å) and forces (eV/Å, ±0.009). Atoms in the order of the SMILES, hydrogens last

COC/C=C/OCCl

Energy above the relaxed shape: 0.144 eV

{"atoms": ["C", "O", "C", "C", "C", "O", "C", "Cl", "H", "H", "H", "H", "H", "H", "H", "H", "H"],
 "positions": [[1.989, 1.544, 0.045], [2.324, 0.172, 0.026], [1.412, -0.598, -0.733], [0.052, -0.665, -0.111], [-1.017, -0.212, -0.762], [-2.319, -0.21, -0.345], [-2.591, -0.779, 0.885], [-2.092, 0.266, 2.256], [1.029, 1.72, 0.533], [2.773, 2.052, 0.599], [1.947, 1.949, -0.971], [1.859, -1.59, -0.788], [1.342, -0.232, -1.671], [-0.008, -1.055, 0.895], [-0.949, 0.22, -1.75], [-2.08, -1.73, 1.017], [-3.665, -0.883, 0.957]],
 "forces": [[0.026, -0.024, -0.032], [0.08, 0.06, 0.124], [0.179, -1.312, 3.054], [0.016, -0.051, 0.097], [0.011, 0.021, -0.039], [-0.003, 0.009, -0.006], [-0.032, 0.005, 0.008], [0.003, 0.0, 0.003], [-0.014, 0.001, 0.01], [-0.009, -0.002, -0.01], [-0.001, 0.012, 0.008], [-0.017, -0.017, 0.067], [-0.231, 1.315, -3.304], [-0.018, 0.0, 0.013], [-0.009, -0.003, 0.009], [0.011, -0.011, 0.001], [0.009, -0.006, -0.001]]}

Bond to hydrogen, length, relaxed length, force on H away from its neighbour:
C1–H9 1.091 1.091 0.017
C1–H10 1.086 1.086 -0.013
C1–H11 1.095 1.095 -0.003
C3–H12 1.089 1.089 0.005
C3–H13 1.009 1.098 3.563
C4–H14 1.081 1.081 0.013
C5–H15 1.080 1.080 -0.010
C7–H16 1.088 1.088 0.015
C7–H17 1.081 1.081 -0.008